**Conformers of C[Si](C)(C)[C@@H]1C[C@H](F)N[C@@H]1OC(F)(F)F (calculated, isolated molecules, atoms numbered as in the SMILES, hydrogens last, ±0.004 eV)**

conformer: shape, energy above the lowest (eV)
1: C1-Si2-C5-C6 -65°; N9-C10-O11-C12 88°; C10-O11-C12-F13 -56°, 0.000
2: C1-Si2-C5-C6 -69°; N9-C10-O11-C12 86°; C10-O11-C12-F13 -56°, 0.001